**Proton affinities of C#Cc1ccccc1C(=O)OC, computed (isolated molecules, 298.15 K, machine-learned potential, ±2 kJ/mol)**

ion formed              atom  proton affinity (kJ/mol)
C#Cc1ccccc1C(=[OH+])OC  O     887.8
C#Cc1ccccc1C(=O)[OH+]C  O     801.1